Bond dissociation enthalpies of CC(N)C(=O)OCCN (calculated, isolated molecules, 298.15 K, some bonds left out, ±0.02 eV)

bond,radicals formed,bond dissociation enthalpy (eV)
C-C,methyl radical ([CH3]) + N[CH]C(=O)OCCN,3.083
C-N,C[CH]C(=O)OCCN + amino radical ([NH2]),3.450
C-C,C[CH]N + NCCO[C]=O,3.718
C-O,CC(N)[C]=O + NCC[O],4.287
C-C,[CH2]OC(=O)C(C)N + [CH2]N,3.585
C-N,[CH2]COC(=O)C(C)N + amino radical ([NH2]),3.759
C-H,[CH2]C(N)C(=O)OCCN + hydrogen atom ([H]),4.443
C-H,C[C](N)C(=O)OCCN + hydrogen atom ([H]),3.458
N-H,CC([NH])C(=O)OCCN + hydrogen atom ([H]),4.393
C-H,CC(N)C(=O)O[CH]CN + hydrogen atom ([H]),4.253
C-H,CC(N)C(=O)OC[CH]N + hydrogen atom ([H]),3.848
N-H,CC(N)C(=O)OCC[NH] + hydrogen atom ([H]),4.354